A distorted molecule, computed positions (Å), relaxed positions (Å), forces (kcal/mol/Å, ±0.2) and work on the way back, half of force times distance (kcal/mol). Atoms in the order of the SMILES, hydrogens last

## Cc1ccc(CC(=O)OC(=O)CBr)cc1

Positions:
C1 3.007 -1.004 3.309
C2 2.105 -0.419 2.245
C3 2.223 0.639 1.660
C4 1.100 1.221 0.846
C5 0.026 0.543 0.554
C6 -1.196 1.121 -0.358
C7 -1.030 0.769 -1.487
O8 -0.223 -0.062 -2.168
O9 -2.018 1.281 -2.352
C10 -2.390 0.641 -3.465
O11 -2.930 1.375 -4.496
C12 -2.414 -0.854 -3.526
Br13 -3.217 -1.694 -2.087
C14 -0.172 -0.591 1.370
C15 0.784 -1.179 2.101
H16 4.122 -0.677 2.790
H17 2.878 -2.177 3.422
H18 3.011 -0.500 4.297
H19 3.044 1.476 1.858
H20 1.203 2.263 0.372
H21 -2.120 0.988 0.173
H22 -1.059 2.321 -0.276
H23 -2.931 -1.145 -4.465
H24 -1.390 -1.166 -3.742
H25 -1.202 -1.119 1.082
H26 0.643 -2.118 2.515

Relaxed positions:
C1 3.040 -1.071 3.187
C2 1.982 -0.487 2.296
C3 2.176 0.740 1.663
C4 1.184 1.298 0.865
C5 -0.028 0.641 0.678
C6 -1.093 1.222 -0.202
C7 -1.008 0.745 -1.626
O8 -0.166 0.053 -2.115
O9 -2.055 1.276 -2.350
C10 -2.447 0.702 -3.540
O11 -2.866 1.398 -4.410
C12 -2.404 -0.801 -3.646
Br13 -3.195 -1.656 -2.097
C14 -0.226 -0.587 1.304
C15 0.766 -1.142 2.102
H16 4.037 -0.811 2.835
H17 2.963 -2.156 3.229
H18 2.941 -0.693 4.205
H19 3.113 1.264 1.796
H20 1.358 2.251 0.382
H21 -2.092 0.966 0.154
H22 -1.047 2.311 -0.227
H23 -2.987 -1.091 -4.510
H24 -1.383 -1.156 -3.712
H25 -1.160 -1.115 1.162
H26 0.596 -2.098 2.580

Forces:
C1 81.0 -8.9 -42.9
C2 -89.4 -254.6 143.7
C3 15.1 296.1 -122.3
C4 95.3 69.3 -15.3
C5 -81.6 -0.4 10.3
C6 51.5 163.3 450.7
C7 89.3 -229.2 -528.7
O8 -67.0 97.3 108.0
O9 -7.9 18.3 -0.4
C10 -84.1 91.9 -127.7
O11 77.6 -96.2 139.8
C12 18.9 9.1 -71.9
Br13 -8.6 -13.6 27.8
C14 -90.3 -56.2 -62.5
C15 56.8 64.5 -13.3
H16 -58.2 -35.3 43.8
H17 11.7 59.8 -6.2
H18 -9.6 -7.6 -15.6
H19 -31.0 -53.4 -9.6
H20 8.1 -37.9 19.5
H21 -14.4 -9.4 -6.6
H22 -7.6 -54.3 -9.0
H23 -3.2 11.0 18.9
H24 -1.7 -6.7 17.9
H25 52.0 15.8 28.6
H26 -2.7 -32.6 23.0

Work:
C1 4.3
C2 17.8
C3 14.4
C4 6.5
C5 2.8
C6 46.1
C7 40.5
O8 6.5
O9 0.1
C10 10.0
O11 7.4
C12 4.6
Br13 -0.5
C14 4.4
C15 0.7
H16 5.8
H17 1.7
H18 1.8
H19 4.9
H20 1.0
H21 0.0
H22 0.0
H23 0.0
H24 0.2
H25 2.3
H26 0.5

Sum of the work: 183.7 kcal/mol. Energy above the relaxed shape: 172.7 kcal/mol